Calculated enthalpies of isomers of C15H25N3O3 (isolated molecules, 298.15 K, from a machine-learned potential, ±1.3 kJ/mol)

isomer: relative enthalpy (kJ/mol)
C=CNC(=O)[C@@H]1CCCC[C@@H](C(=O)N[C@@H]2CCCOC2)N1: 19.7
C=CNC(=O)[C@@H]1CCCC[C@H](C(=O)N[C@H]2CCCOC2)N1: 0.8
C=CNC(=O)[C@@H]1CCCC[C@@H](C(=O)N[C@H]2CCCOC2)N1: 0.0
C=CNC(=O)[C@@H]1CCCC[C@H](C(=O)N[C@@H]2CCCOC2)N1: 12.5